Heats of reaction (computed, gas phase, 298.15 K, machine-learned potential, ±3 kJ/mol)

reaction: type | reaction enthalpy (kJ/mol)
NCc1csc(F)n1 + ClCl (chlorine) -> NC(Cl)c1csc(F)n1 + Cl (hydrogen chloride): chlorination of a saturated carbon | -139
NCc1csc(F)n1 + C (methane) -> CN (methylamine) + Cc1csc(F)n1: exchange of groups with methane | 18
NCc1csc(F)n1 + O[N+](=O)[O-] (nitric acid) -> NCc1nc(F)sc1[N+](=O)[O-] + O (water): nitration of the aromatic ring with nitric acid | -97
NCc1csc(F)n1 + ClCl (chlorine) -> NCc1nc(F)sc1Cl + Cl (hydrogen chloride): chlorination of the aromatic ring | -98